## Calculated isomers of C8H12N2O (gas phase, 298.15 K, from a machine-learned potential, ±0.2 kcal/mol)

isomer                       relative enthalpy (kcal/mol)
N#CC[C@@H]1CC[C@H](CN)C1=O   0.8
N#CC[C@@H]1CC[C@@H](CN)C1=O  0.0